Computed enthalpies of homolysis of CC(N)C(N)=O (gas phase, 298.15 K, machine-learned potential, ±0.4 kcal/mol)

{"bond": "C-C", "radicals_formed": "[CH3] (methyl radical) + N[CH]C(N)=O", "enthalpy_of_homolysis_kcal_per_mol": 73.6}
{"bond": "C-C", "radicals_formed": "C[CH]N + N[C]=O", "enthalpy_of_homolysis_kcal_per_mol": 82.0}
{"bond": "C-N", "radicals_formed": "C[CH]C(N)=O + [NH2] (amino radical)", "enthalpy_of_homolysis_kcal_per_mol": 82.2}
{"bond": "C-H", "radicals_formed": "C[C](N)C(N)=O + [H] (hydrogen atom)", "enthalpy_of_homolysis_kcal_per_mol": 82.3}
{"bond": "C-N", "radicals_formed": "CC(N)[C]=O + [NH2] (amino radical)", "enthalpy_of_homolysis_kcal_per_mol": 99.7}
{"bond": "N-H", "radicals_formed": "CC([NH])C(N)=O + [H] (hydrogen atom)", "enthalpy_of_homolysis_kcal_per_mol": 100.4}
{"bond": "C-H", "radicals_formed": "[CH2]C(N)C(N)=O + [H] (hydrogen atom)", "enthalpy_of_homolysis_kcal_per_mol": 102.3}
{"bond": "N-H", "radicals_formed": "CC(N)C([NH])=O + [H] (hydrogen atom)", "enthalpy_of_homolysis_kcal_per_mol": 113.8}